Computed positions (Å), a relaxed molecule. Atoms in the order of the SMILES, hydrogens last

**CCc1ccc(C(F)(F)F)[nH]1**

| atom | x (Å) | y (Å) | z (Å) |
| --- | --- | --- | --- |
| C1 | -1.793 | 1.013 | -1.842 |
| C2 | -0.391 | 1.459 | -1.432 |
| C3 | 0.314 | 0.459 | -0.579 |
| C4 | 1.442 | -0.294 | -0.815 |
| C5 | 1.676 | -1.104 | 0.328 |
| C6 | 0.680 | -0.817 | 1.224 |
| C7 | 0.408 | -1.373 | 2.565 |
| F8 | 1.396 | -2.167 | 2.968 |
| F9 | -0.728 | -2.093 | 2.601 |
| F10 | 0.254 | -0.407 | 3.489 |
| N11 | -0.143 | 0.127 | 0.668 |
| H12 | -2.430 | 0.853 | -0.972 |
| H13 | -2.270 | 1.765 | -2.469 |
| H14 | -1.751 | 0.077 | -2.397 |
| H15 | -0.448 | 2.416 | -0.908 |
| H16 | 0.220 | 1.625 | -2.318 |
| H17 | 2.034 | -0.259 | -1.713 |
| H18 | 2.471 | -1.810 | 0.483 |
| H19 | -0.942 | 0.531 | 1.120 |

Bonds of each atom but hydrogen, with their lengths:
C1: C2 1.527, H12 1.090, H13 1.089, H14 1.089
C2: C1 1.527, C3 1.492, H15 1.093, H16 1.089
C3: C2 1.492, C4 1.377, N11 1.369
C4: C3 1.377, C5 1.420, H17 1.076
C5: C4 1.420, C6 1.370, H18 1.074
C6: C5 1.370, C7 1.477, N11 1.370
C7: C6 1.477, F8 1.330, F9 1.345, F10 1.346
F8: C7 1.330
F9: C7 1.345
F10: C7 1.346
N11: C3 1.369, C6 1.370, H19 1.003

Angles: C1–C2–C3 113°, C2–C3–C4 131°, C2–C3–N11 122°, C4–C3–N11 107°, C3–C4–C5 108°, C4–C5–C6 107°, C5–C6–C7 130°, C5–C6–N11 108°, C7–C6–N11 121°, C6–C7–F8 111°, C6–C7–F9 112°, C6–C7–F10 112°, F8–C7–F9 107°, F8–C7–F10 108°, F9–C7–F10 106°, C3–N11–C6 110°